## Electron affinities of radicals, calculated (isolated molecules, 298.15 K, ±0.019 eV)

| radical | anion | electron affinity (eV) |
| --- | --- | --- |
| O=C([CH]O)OCS | O=C([CH-]O)OCS | 1.532 |
| O=C([CH]O)OCF | O=C([CH-]O)OCF | 1.594 |
| O=C([CH]O)OCCl | O=C([CH-]O)OCCl | 1.718 |
| [O]OCC(=O)OCCl | O=C(CO[O-])OCCl | 2.142 |
| [O]CC(=O)OCS | O=C(C[O-])OCS | 2.478 |
| [O]CC(=O)OCF | O=C(C[O-])OCF | 2.667 |
| O=C(CO)OC[S] | O=C(CO)OC[S-] | 2.676 |
| [O]CC(=O)OCCl | O=C(C[O-])OCCl | 2.748 |